Bonds broken and formed, computed (isolated molecules, 298.15 K, bond dissociation enthalpies in kcal/mol, ±0.5 kcal/mol)

C=Cc1cocn1 + OO -> C=C(O)c1cocn1 + O: ΔH -68.7 kcal/mol
  broken: C-H in C=Cc1cocn1 107.4, O-O in OO 50.1
  formed: C-O in C=C(O)c1cocn1 107.6, H-O in O 118.6

C=Cc1nc(C(C)C)co1 + F -> CC(C)F + C=Cc1ncco1: ΔH 12.0 kcal/mol
  broken: C-C in C=Cc1nc(C(C)C)co1 109.5, F-H in F 136.3
  formed: C-F in CC(C)F 115.3, C-H in C=Cc1ncco1 118.5